Enthalpies of homolysis (calculated, gas phase, 298.15 K, some bonds left out, from a machine-learned potential, ±0.02 eV):

C=COC(C=CC#N)CC(=O)O

bond	radicals formed	enthalpy of homolysis (eV)
C-C	[CH]=CC(CC(=O)O)OC=C + [C]#N	5.743
C-H	[CH]=COC(C=CC#N)CC(=O)O + [H]	4.913
C-H	C=COC([C]=CC#N)CC(=O)O + [H]	4.826
O-H	C=COC(C=CC#N)CC([O])=O + [H]	4.795
C-O	C=COC(C=CC#N)C[C]=O + [OH]	4.767
C-H	C=[C]OC(C=CC#N)CC(=O)O + [H]	4.752
C-H	C=COC(C=[C]C#N)CC(=O)O + [H]	4.659
C-O	[CH]=C + N#CC=CC([O])CC(=O)O	4.405
C-C	C=CO[CH]CC(=O)O + [CH]=CC#N	4.389
C-H	C=COC([CH]C(=O)O)C=CC#N + [H]	4.146
C-C	[CH2]C(C=CC#N)OC=C + O=[C]O	4.032
C-H	C=CO[C](C=CC#N)CC(=O)O + [H]	3.527
C-C	C=CO[CH]C=CC#N + [CH2]C(=O)O	2.845
C-O	C=C[O] + N#CC=C[CH]CC(=O)O	2.150

C=COC(C=CC#N)CN

bond	radicals formed	enthalpy of homolysis (eV)
C-C	[CH]=CC(CN)OC=C + [C]#N	5.788
C-H	[CH]=COC(C=CC#N)CN + [H]	4.911
C-H	C=COC([C]=CC#N)CN + [H]	4.840
C-H	C=[C]OC(C=CC#N)CN + [H]	4.808
C-H	C=COC(C=[C]C#N)CN + [H]	4.652
C-C	C=CO[CH]CN + [CH]=CC#N	4.435
N-H	C=COC(C=CC#N)C[NH] + [H]	4.415
C-O	[CH]=C + N#CC=CC([O])CN	4.354
C-H	C=COC([CH]N)C=CC#N + [H]	3.989
C-N	[CH2]C(C=CC#N)OC=C + [NH2]	3.812
C-H	C=CO[C](C=CC#N)CN + [H]	3.568
C-C	C=CO[CH]C=CC#N + [CH2]N	2.781
C-O	C=C[O] + N#CC=C[CH]CN	2.204

C=COC(C=CC#N)[Si](C)(C)C

bond	radicals formed	enthalpy of homolysis (eV)
C-C	[CH]=CC(OC=C)[Si](C)(C)C + [C]#N	5.834
C-H	[CH]=COC(C=CC#N)[Si](C)(C)C + [H]	4.918
C-H	C=COC([C]=CC#N)[Si](C)(C)C + [H]	4.802
C-H	C=[C]OC(C=CC#N)[Si](C)(C)C + [H]	4.776
C-H	C=COC(C=[C]C#N)[Si](C)(C)C + [H]	4.659
C-H	[CH2][Si](C)(C)C(C=CC#N)OC=C + [H]	4.403
C-C	C=CO[CH][Si](C)(C)C + [CH]=CC#N	4.318
C-Si	C=COC(C=CC#N)[Si](C)C + [CH3]	4.049
C-O	[CH]=C + C[Si](C)(C)C([O])C=CC#N	3.886
C-H	C=CO[C](C=CC#N)[Si](C)(C)C + [H]	3.457
C-Si	C=CO[CH]C=CC#N + C[Si](C)C	3.024
C-O	C=C[O] + C[Si](C)(C)[CH]C=CC#N	2.015

C=COC(C=CC(=C)C)S(C)(=O)=O

bond	radicals formed	enthalpy of homolysis (eV)
C-C	[CH]=CC(OC=C)S(C)(=O)=O + C=[C]C	5.018
C-H	[CH]=COC(C=CC(=C)C)S(C)(=O)=O + [H]	4.931
C-H	[CH]=C(C)C=CC(OC=C)S(C)(=O)=O + [H]	4.893
C-H	C=COC([C]=CC(=C)C)S(C)(=O)=O + [H]	4.860
C-H	C=COC(C=[C]C(=C)C)S(C)(=O)=O + [H]	4.827
C-H	C=[C]OC(C=CC(=C)C)S(C)(=O)=O + [H]	4.784
C-H	[CH2]S(=O)(=O)C(C=CC(=C)C)OC=C + [H]	4.552
C-C	C=CO[CH]S(C)(=O)=O + [CH]=CC(=C)C	4.379
C-C	C=[C]C=CC(OC=C)S(C)(=O)=O + [CH3]	4.024
C-H	[CH2]C(=C)C=CC(OC=C)S(C)(=O)=O + [H]	3.946
C-H	C=CO[C](C=CC(=C)C)S(C)(=O)=O + [H]	3.509
C-S	C=CO[CH]C=CC(=C)C + C[S](=O)=O	2.138
C-O	C=C[O] + C=C(C)C=C[CH]S(C)(=O)=O	2.071

C=COC(C=CC(=C)C)S(C)=O

bond	radicals formed	enthalpy of homolysis (eV)
C-C	[CH]=CC(OC=C)S(C)=O + C=[C]C	5.001
C-H	[CH]=COC(C=CC(=C)C)S(C)=O + [H]	4.916
C-H	[CH]=C(C)C=CC(OC=C)S(C)=O + [H]	4.902
C-H	C=COC([C]=CC(=C)C)S(C)=O + [H]	4.826
C-H	C=[C]OC(C=CC(=C)C)S(C)=O + [H]	4.770
C-H	C=COC(C=[C]C(=C)C)S(C)=O + [H]	4.532
C-H	[CH2]S(=O)C(C=CC(=C)C)OC=C + [H]	4.403
C-C	C=CO[CH]S(C)=O + [CH]=CC(=C)C	4.374
C-C	C=[C]C=CC(OC=C)S(C)=O + [CH3]	4.025
C-H	[CH2]C(=C)C=CC(OC=C)S(C)=O + [H]	3.945
C-H	C=CO[C](C=CC(=C)C)S(C)=O + [H]	3.461
C-S	C=COC(C=CC(=C)C)[S]=O + [CH3]	2.411
C-O	C=C[O] + C=C(C)C=C[CH]S(C)=O	1.964
C-S	C=CO[CH]C=CC(=C)C + C[S]=O	1.409

C=COC(C=CC(=O)O)B(O)O

bond	radicals formed	enthalpy of homolysis (eV)
B-O	C=COC([B]O)C=CC(=O)O + [OH]	6.610
O-H	C=COC(C=CC(=O)O)B([O])O + [H]	5.105
C-H	[CH]=COC(C=CC(=O)O)B(O)O + [H]	5.006
C-H	C=COC(C=[C]C(=O)O)B(O)O + [H]	4.881
C-O	C=COC(C=C[C]=O)B(O)O + [OH]	4.757
C-H	C=COC([C]=CC(=O)O)B(O)O + [H]	4.751
O-H	C=COC(C=CC([O])=O)B(O)O + [H]	4.745
C-H	C=[C]OC(C=CC(=O)O)B(O)O + [H]	4.731
C-C	[CH]=CC(OC=C)B(O)O + O=[C]O	4.626
C-O	[CH]=C + [O]C(C=CC(=O)O)B(O)O	4.149
C-C	C=CO[CH]B(O)O + [CH]=CC(=O)O	4.033
C-B	C=CO[CH]C=CC(=O)O + O[B]O	3.648
C-H	C=CO[C](C=CC(=O)O)B(O)O + [H]	3.344
C-O	C=C[O] + O=C(O)C=C[CH]B(O)O	2.033

C=COC(C=CC(=O)O)c1cccs1

bond	radicals formed	enthalpy of homolysis (eV)
C-H	C=COC(C=CC(=O)O)c1cc[c]s1 + [H]	5.096
C-H	C=COC(C=CC(=O)O)c1[c]ccs1 + [H]	5.013
C-H	C=COC(C=CC(=O)O)c1c[c]cs1 + [H]	5.001
C-H	[CH]=COC(C=CC(=O)O)c1cccs1 + [H]	4.859
C-H	C=COC(C=[C]C(=O)O)c1cccs1 + [H]	4.856
C-H	C=COC([C]=CC(=O)O)c1cccs1 + [H]	4.786
C-H	C=[C]OC(C=CC(=O)O)c1cccs1 + [H]	4.759
O-H	C=COC(C=CC([O])=O)c1cccs1 + [H]	4.741
C-O	C=COC(C=C[C]=O)c1cccs1 + [OH]	4.715
C-C	[CH]=CC(OC=C)c1cccs1 + O=[C]O	4.573
C-O	[CH]=C + [O]C(C=CC(=O)O)c1cccs1	4.407
C-C	C=CO[CH]c1cccs1 + [CH]=CC(=O)O	3.785
C-C	C=CO[CH]C=CC(=O)O + [c]1cccs1	3.782
C-H	C=CO[C](C=CC(=O)O)c1cccs1 + [H]	3.131
C-O	C=C[O] + O=C(O)C=C[CH]c1cccs1	1.745

C=COC(C=CC(=O)OC)CCl

bond	radicals formed	enthalpy of homolysis (eV)
C-H	[CH]=COC(C=CC(=O)OC)CCl + [H]	4.887
C-H	C=COC(C=[C]C(=O)OC)CCl + [H]	4.855
C-H	C=COC([C]=CC(=O)OC)CCl + [H]	4.789
C-H	C=[C]OC(C=CC(=O)OC)CCl + [H]	4.753
C-C	[CH]=CC(CCl)OC=C + CO[C]=O	4.625
C-O	[CH]=C + COC(=O)C=CC([O])CCl	4.413
C-O	C=COC(C=C[C]=O)CCl + C[O]	4.349
C-H	[CH2]OC(=O)C=CC(CCl)OC=C + [H]	4.302
C-H	C=COC([CH]Cl)C=CC(=O)OC + [H]	4.256
C-C	C=CO[CH]CCl + [CH]=CC(=O)OC	4.236
C-O	C=COC(C=CC([O])=O)CCl + [CH3]	3.820
C-Cl	[CH2]C(C=CC(=O)OC)OC=C + [Cl]	3.664
C-H	C=CO[C](C=CC(=O)OC)CCl + [H]	3.554
C-C	C=CO[CH]C=CC(=O)OC + [CH2]Cl	2.950
C-O	C=C[O] + COC(=O)C=C[CH]CCl	2.140